Distorted molecules, calculated positions (bohr) and forces (hartree/bohr, ±0.00018). Atoms in the order of the SMILES, hydrogens last

# C=C(C)[C@@H]1C[C@H]1C(N)=O

Energy above the relaxed shape: 0.2622 hartree

20
positions, forces
C -3.772 3.119 1.199 0.0502 -0.0174 0.0617
C -1.289 2.176 1.338 -0.0456 0.0276 -0.0385
C 0.583 2.307 3.367 -0.2565 0.0518 0.0130
C -0.093 1.423 -1.017 0.1090 0.0178 0.0209
C -1.230 0.319 -3.040 -0.2590 -0.0795 0.2619
C 0.305 -1.472 -1.406 -0.1308 -0.0125 0.0913
C 2.534 -2.705 -2.070 -0.0140 -0.0645 0.0691
N 3.027 -5.067 -0.979 0.0518 0.0315 -0.0420
O 4.136 -1.608 -3.082 0.0851 0.0486 -0.0708
H -4.929 3.086 -0.446 -0.0003 -0.0010 -0.0112
H -4.665 3.747 3.043 0.0104 -0.0071 -0.0269
H 1.136 0.972 4.258 0.0844 -0.1869 0.0838
H -0.766 2.967 5.223 0.0281 -0.0061 -0.0409
H 1.600 3.680 3.298 0.1327 0.1566 -0.0201
H 2.017 2.117 -1.650 -0.0547 0.0004 0.0241
H -0.467 0.310 -4.381 0.1904 0.0181 -0.3663
H -3.302 -0.373 -3.217 0.0359 0.0252 0.0080
H -1.143 -2.428 0.154 0.0443 0.0144 -0.0448
H 4.704 -5.913 -1.324 0.0015 0.0155 -0.0085
H 2.043 -6.229 -0.077 -0.0627 -0.0327 0.0362

# CO/C=C/C=C\C=C/CF

Energy above the relaxed shape: 0.0114 hartree

21
positions, forces
C 6.328 -3.774 0.707 -0.0053 -0.0029 0.0361
O 5.104 -4.102 3.163 0.0042 0.0012 -0.0353
C 2.789 -3.059 3.266 0.0027 -0.0238 0.0649
C 1.535 -1.690 1.603 -0.0177 0.0178 -0.0072
C -0.919 -0.626 2.257 0.0052 0.0067 -0.0259
C -2.362 0.917 0.777 0.0318 -0.0226 0.0006
C -1.669 1.717 -1.735 -0.0027 0.0091 -0.0131
C -3.048 3.221 -3.282 0.0078 -0.0008 0.0114
C -5.510 4.367 -2.567 -0.0005 0.0198 -0.0374
F -7.193 4.008 -4.635 0.0054 0.0015 0.0111
H 8.030 -4.819 0.874 0.0148 -0.0072 -0.0015
H 5.224 -4.446 -0.826 -0.0145 -0.0096 -0.0104
H 6.698 -1.819 0.456 0.0057 0.0187 -0.0039
H 2.044 -3.501 5.241 0.0031 0.0101 -0.0315
H 2.348 -1.224 -0.179 0.0039 0.0006 -0.0094
H -1.628 -1.156 4.050 -0.0076 -0.0037 0.0164
H -4.122 1.412 1.519 -0.0245 0.0110 0.0088
H 0.139 1.103 -2.488 -0.0019 -0.0013 0.0030
H -2.287 3.743 -5.120 -0.0035 -0.0014 0.0039
H -5.437 6.441 -2.291 0.0038 -0.0106 -0.0017
H -6.360 3.545 -0.975 -0.0102 -0.0127 0.0208

# C=CCOC/C=C/CCO

Energy above the relaxed shape: 0.1837 hartree

24
positions, forces
C -4.008 1.137 -3.226 0.1549 -0.0627 0.0059
C -3.382 -1.425 -3.512 0.1473 0.1997 0.0142
C -0.774 -2.534 -3.679 0.0322 -0.0024 0.0406
O -0.450 -4.747 -1.776 -0.0314 0.0536 -0.0238
C -1.084 -3.861 0.698 0.1576 -0.0864 0.0403
C 1.236 -2.110 1.759 -0.0375 0.0012 -0.0315
C 0.545 0.137 2.758 0.0923 -0.0622 -0.0181
C 2.352 1.897 3.628 0.0476 0.0504 0.0189
C 2.402 4.569 1.651 -0.0531 -0.0933 0.0557
O 3.189 3.742 -0.721 -0.0192 -0.0054 -0.0017
H -5.602 2.089 -2.904 -0.0685 0.0224 0.0047
H -2.162 2.307 -2.844 -0.0392 -0.0133 -0.0128
H -4.695 -2.466 -3.569 -0.1821 -0.1582 -0.0134
H 0.834 -1.036 -3.106 -0.0370 -0.0329 -0.0211
H -0.427 -3.524 -5.470 0.0020 0.0103 0.0054
H -0.469 -5.919 1.916 -0.0357 0.0576 -0.0289
H -2.840 -3.149 1.084 -0.0447 0.0167 0.0044
H 3.303 -2.551 1.335 -0.0344 -0.0010 0.0071
H -1.229 0.438 3.018 -0.1159 0.0226 0.0124
H 2.338 2.403 5.701 -0.0195 0.0073 -0.0207
H 4.161 0.906 3.703 0.0090 0.0079 -0.0170
H 0.327 5.069 2.051 0.0303 0.0076 -0.0241
H 3.642 5.525 2.833 0.0287 0.0358 -0.0039
H 2.190 2.185 -1.094 0.0162 0.0248 0.0074

# CSSCCc1ccccc1

Energy above the relaxed shape: 0.1864 hartree

23
positions, forces
C 0.382 -8.421 0.760 0.0499 0.0717 0.0283
S -1.408 -6.717 -1.538 0.0249 0.0174 -0.0333
S 1.681 -4.824 -3.658 -0.0272 -0.0049 0.0211
C 1.658 -1.818 -2.005 -0.0930 -0.0316 0.0767
C -0.725 -0.091 -2.359 -0.0043 -0.0659 0.2016
C -0.620 2.154 -0.286 0.0328 0.0129 -0.1931
C 0.092 4.584 -1.542 0.0509 0.0046 0.0192
C 0.447 6.783 -0.093 -0.0843 -0.1815 0.0397
C -0.474 6.507 2.385 0.0290 0.0646 0.0306
C -1.401 4.385 3.503 -0.0176 -0.0408 -0.0772
C -1.777 2.011 1.818 0.0327 0.1381 0.1050
H 2.074 -9.395 -0.156 -0.0275 0.0105 0.0217
H 1.005 -6.699 2.419 -0.0073 -0.0571 -0.0486
H -0.998 -9.481 1.723 -0.0100 -0.0254 0.0103
H 3.180 -0.720 -2.095 0.0747 0.0346 -0.0188
H 1.444 -2.200 0.193 0.0141 -0.0031 -0.0418
H -0.858 0.291 -4.100 -0.0252 0.0422 -0.1316
H -2.350 -1.335 -1.397 0.0263 0.0231 -0.0403
H 1.074 4.658 -3.430 -0.0204 -0.0128 0.0171
H 1.189 8.304 -0.607 0.0594 0.1285 -0.0519
H -0.172 8.376 3.498 -0.0140 -0.0379 -0.0088
H -2.516 4.688 5.073 -0.0136 -0.0056 0.0402
H -2.855 0.698 2.519 -0.0503 -0.0815 0.0338